Reaction enthalpies from bond strengths (calculated, isolated molecules, 298.15 K, bond dissociation enthalpies in kcal/mol, machine-learned potential, ±0.6 kcal/mol)

COC(CC(=O)O)(OC)c1ccco1 + ClCl -> Clc1ccco1 + COC(Cl)(CC(=O)O)OC; broken C-C in COC(CC(=O)O)(OC)c1ccco1 105.9, Cl-Cl in ClCl 57.8; formed C-Cl in Clc1ccco1 101.1, C-Cl in COC(Cl)(CC(=O)O)OC 84.5; ΔH 163.7 - 185.6 = -21.9 kcal/mol

CC(=O)Nc1cc(F)on1 + Br -> Fc1cc(Br)no1 + CC(N)=O; broken C-N in CC(=O)Nc1cc(F)on1 116.1, Br-H in Br 87.2; formed C-Br in Fc1cc(Br)no1 82.5, N-H in CC(N)=O 111.6; ΔH 203.3 - 194.1 = 9.2 kcal/mol